Calculated bonds broken and formed (gas phase, 298.15 K, bond dissociation enthalpies in kJ/mol, ±2 kJ/mol):

C=C=CCCC + bromine, BrBr → bromoethane, CCBr + C=C=CCBr; broken C-C in C=C=CCCC 318, Br-Br in bromine, BrBr 192; formed C-Br in bromoethane, CCBr 296, C-Br in C=C=CCBr 242; ΔH 510 - 538 = -28 kJ/mol

C=C=CCCC(=O)O + chloromethane, CCl → C=C=CCC + O=C(O)CCl; broken C-C in C=C=CCCC(=O)O 308, C-Cl in chloromethane, CCl 350; formed C-C in C=C=CCC 323, C-Cl in O=C(O)CCl 317; ΔH 658 - 640 = 18 kJ/mol

C=C=CCCC(C)=O + hydrogen bromide, Br → C=C=CBr + 2-butanone, CCC(C)=O; broken C-C in C=C=CCCC(C)=O 334, Br-H in hydrogen bromide, Br 365; formed C-Br in C=C=CBr 240, C-H in 2-butanone, CCC(C)=O 425; ΔH 699 - 665 = 34 kJ/mol

C=C=CCCCl + chloromethane, CCl → C=C=CCC + dichloromethane, ClCCl; broken C-C in C=C=CCCCl 317, C-Cl in chloromethane, CCl 350; formed C-C in C=C=CCC 323, C-Cl in dichloromethane, ClCCl 330; ΔH 667 - 653 = 14 kJ/mol

C=C=CCCOC + hydrogen chloride, Cl → C=C=CCCCl + methanol, CO; broken C-O in C=C=CCCOC 361, Cl-H in hydrogen chloride, Cl 431; formed C-Cl in C=C=CCCCl 356, O-H in methanol, CO 438; ΔH 792 - 794 = -2 kJ/mol

C=C=CCOC(C)=O + chlorine, ClCl → C=C=CCCl + CC(=O)OCl; broken C-O in C=C=CCOC(C)=O 316, Cl-Cl in chlorine, ClCl 242; formed C-Cl in C=C=CCCl 297, O-Cl in CC(=O)OCl 197; ΔH 558 - 494 = 64 kJ/mol